**Bonds broken and formed, computed (gas phase, 298.15 K, bond dissociation enthalpies in kJ/mol, ±2 kJ/mol)**

NC(=O)C1CCNC1 + hydrogen sulfide, S -> NC(=O)C1CNCC1S + hydrogen, [H][H]
Broken: C-H in NC(=O)C1CCNC1 408, S-H in hydrogen sulfide, S 380
Formed: C-S in NC(=O)C1CNCC1S 296, H-H in hydrogen, [H][H] 435
ΔH = 788 - 731 = 57 kJ/mol

NC(=O)N1CCC(N)C1 + water, O -> NC(=O)N1CCC(O)C1 + ammonia, N
Broken: C-N in NC(=O)N1CCC(N)C1 361, O-H in water, O 496
Formed: C-O in NC(=O)N1CCC(O)C1 399, N-H in ammonia, N 449
ΔH = 857 - 848 = 9 kJ/mol

NC(=O)N1CCCC1 + water, O -> ON1CCCC1 + formamide, NC=O
Broken: N-C in NC(=O)N1CCCC1 372, O-H in water, O 496
Formed: N-O in ON1CCCC1 249, C-H in formamide, NC=O 393
ΔH = 868 - 642 = 226 kJ/mol

NC1CCN(C(=O)O)C1 + water, O -> O=C(O)O + NC1CCNC1
Broken: C-N in NC1CCN(C(=O)O)C1 404, O-H in water, O 496
Formed: C-O in O=C(O)O 465, N-H in NC1CCNC1 382
ΔH = 900 - 847 = 53 kJ/mol